## Bond lengths and angles of OCCc1nn[nH]n1, calculated (gas phase, atoms numbered as in the SMILES, hydrogens last)

{"bond": "O1-C2", "length_angstrom": 1.411}
{"bond": "C2-C3", "length_angstrom": 1.524}
{"bond": "C3-C4", "length_angstrom": 1.489}
{"bond": "C4:N5", "length_angstrom": 1.357}
{"bond": "N5:N6", "length_angstrom": 1.309}
{"bond": "N6:N7", "length_angstrom": 1.314}
{"bond": "N7:N8", "length_angstrom": 1.324}
{"bond": "N8:C4", "length_angstrom": 1.327}

{"angle": "O1-C2-C3", "value_degrees": 112.5}
{"angle": "C2-C3-C4", "value_degrees": 112.0}
{"angle": "C3-C4-N5", "value_degrees": 123.5}
{"angle": "C3-C4-N8", "value_degrees": 124.8}
{"angle": "N5-C4-N8", "value_degrees": 111.7}
{"angle": "C4-N5-N6", "value_degrees": 106.8}
{"angle": "N5-N6-N7", "value_degrees": 105.2}
{"angle": "N6-N7-N8", "value_degrees": 115.2}
{"angle": "N7-N8-C4", "value_degrees": 101.1}